## Calculated conformers (isolated molecules, atoms numbered as in the SMILES, hydrogens last, machine-learned potential, ±0.1 kcal/mol)

### C=C(F)CO/C=C\N(C)C

{"conformer": "1", "shape": "C1-C2-C4-O5 -3°; C2-C4-O5-C6 -79°; C4-O5-C6-C7 143°; C6-C7-N8-C9 -179°", "energy_above_the_lowest_kcal_per_mol": 0.00}
{"conformer": "2", "shape": "C1-C2-C4-O5 -4°; C2-C4-O5-C6 -81°; C4-O5-C6-C7 -165°; C6-C7-N8-C9 23°", "energy_above_the_lowest_kcal_per_mol": 0.48}
{"conformer": "3", "shape": "C1-C2-C4-O5 2°; C2-C4-O5-C6 -175°; C4-O5-C6-C7 -143°; C6-C7-N8-C9 19°", "energy_above_the_lowest_kcal_per_mol": 0.55}
{"conformer": "4", "shape": "C1-C2-C4-O5 -119°; C2-C4-O5-C6 72°; C4-O5-C6-C7 -136°; C6-C7-N8-C9 -9°", "energy_above_the_lowest_kcal_per_mol": 0.78}

### C=C(F)CO/C=C\OC

{"conformer": "1", "shape": "C1-C2-C4-O5 -9°; C2-C4-O5-C6 -75°; C4-O5-C6-C7 -2°; C6-C7-O8-C9 139°", "energy_above_the_lowest_kcal_per_mol": 0.00}
{"conformer": "2", "shape": "C1-C2-C4-O5 119°; C2-C4-O5-C6 -70°; C4-O5-C6-C7 142°; C6-C7-O8-C9 -11°", "energy_above_the_lowest_kcal_per_mol": 0.46}
{"conformer": "3", "shape": "C1-C2-C4-O5 2°; C2-C4-O5-C6 -170°; C4-O5-C6-C7 -18°; C6-C7-O8-C9 150°", "energy_above_the_lowest_kcal_per_mol": 0.66}

### C=C(F)CO/C=C/OC(C)=O

{"conformer": "1", "shape": "C1-C2-C4-O5 0°; C2-C4-O5-C6 -180°; C4-O5-C6-C7 0°; C6-C7-O8-C9 180°; C7-O8-C9-C10 180°", "energy_above_the_lowest_kcal_per_mol": 0.00}
{"conformer": "2", "shape": "C1-C2-C4-O5 127°; C2-C4-O5-C6 -76°; C4-O5-C6-C7 1°; C6-C7-O8-C9 178°; C7-O8-C9-C10 179°", "energy_above_the_lowest_kcal_per_mol": 0.83}
{"conformer": "3", "shape": "C1-C2-C4-O5 -2°; C2-C4-O5-C6 -83°; C4-O5-C6-C7 7°; C6-C7-O8-C9 173°; C7-O8-C9-C10 178°", "energy_above_the_lowest_kcal_per_mol": 0.90}
{"conformer": "4", "shape": "C1-C2-C4-O5 0°; C2-C4-O5-C6 173°; C4-O5-C6-C7 144°; C6-C7-O8-C9 -179°; C7-O8-C9-C10 -178°", "energy_above_the_lowest_kcal_per_mol": 1.93}
{"conformer": "5", "shape": "C1-C2-C4-O5 119°; C2-C4-O5-C6 -68°; C4-O5-C6-C7 144°; C6-C7-O8-C9 -180°; C7-O8-C9-C10 -180°", "energy_above_the_lowest_kcal_per_mol": 1.94}

### C=C(F)CO/C=C/c1ccc(C#N)cc1

{"conformer": "1", "shape": "C1-C2-C4-O5 0°; C2-C4-O5-C6 -179°; C4-O5-C6-C7 -1°; C6-C7-C8-C9 160°", "energy_above_the_lowest_kcal_per_mol": 0.00}
{"conformer": "2", "shape": "C1-C2-C4-O5 -1°; C2-C4-O5-C6 -84°; C4-O5-C6-C7 8°; C6-C7-C8-C9 24°", "energy_above_the_lowest_kcal_per_mol": 0.37}
{"conformer": "3", "shape": "C1-C2-C4-O5 -3°; C2-C4-O5-C6 -78°; C4-O5-C6-C7 175°; C6-C7-C8-C9 -163°", "energy_above_the_lowest_kcal_per_mol": 0.83}
{"conformer": "4", "shape": "C1-C2-C4-O5 -117°; C2-C4-O5-C6 72°; C4-O5-C6-C7 -158°; C6-C7-C8-C9 -157°", "energy_above_the_lowest_kcal_per_mol": 1.50}
{"conformer": "5", "shape": "C1-C2-C4-O5 2°; C2-C4-O5-C6 -172°; C4-O5-C6-C7 -163°; C6-C7-C8-C9 -160°", "energy_above_the_lowest_kcal_per_mol": 1.77}

### C=C(F)CO/C=C\c1ccc(C#N)cc1

{"conformer": "1", "shape": "C1-C2-C4-O5 -2°; C2-C4-O5-C6 -81°; C4-O5-C6-C7 170°; C6-C7-C8-C9 -179°", "energy_above_the_lowest_kcal_per_mol": 0.00}
{"conformer": "2", "shape": "C1-C2-C4-O5 -119°; C2-C4-O5-C6 71°; C4-O5-C6-C7 -171°; C6-C7-C8-C9 179°", "energy_above_the_lowest_kcal_per_mol": 0.67}
{"conformer": "3", "shape": "C1-C2-C4-O5 115°; C2-C4-O5-C6 87°; C4-O5-C6-C7 -175°; C6-C7-C8-C9 -178°", "energy_above_the_lowest_kcal_per_mol": 0.79}
{"conformer": "4", "shape": "C1-C2-C4-O5 -115°; C2-C4-O5-C6 -87°; C4-O5-C6-C7 172°; C6-C7-C8-C9 -178°", "energy_above_the_lowest_kcal_per_mol": 0.80}
{"conformer": "5", "shape": "C1-C2-C4-O5 -2°; C2-C4-O5-C6 175°; C4-O5-C6-C7 178°; C6-C7-C8-C9 -6°", "energy_above_the_lowest_kcal_per_mol": 1.03}

### C=C(F)CO/C=C\c1ccc(C(F)(F)F)cc1

{"conformer": "1", "shape": "C1-C2-C4-O5 -4°; C2-C4-O5-C6 -79°; C4-O5-C6-C7 170°; C6-C7-C8-C9 2°; C10-C11-C12-F13 -79°", "energy_above_the_lowest_kcal_per_mol": 0.00}
{"conformer": "2", "shape": "C1-C2-C4-O5 -2°; C2-C4-O5-C6 -81°; C4-O5-C6-C7 170°; C6-C7-C8-C9 -179°; C10-C11-C12-F13 9°", "energy_above_the_lowest_kcal_per_mol": 0.01}
{"conformer": "3", "shape": "C1-C2-C4-O5 -2°; C2-C4-O5-C6 -81°; C4-O5-C6-C7 168°; C6-C7-C8-C9 -177°; C10-C11-C12-F13 -67°", "energy_above_the_lowest_kcal_per_mol": 0.02}
{"conformer": "4", "shape": "C1-C2-C4-O5 -120°; C2-C4-O5-C6 72°; C4-O5-C6-C7 -168°; C6-C7-C8-C9 178°; C10-C11-C12-F13 49°", "energy_above_the_lowest_kcal_per_mol": 0.80}
{"conformer": "5", "shape": "C1-C2-C4-O5 -114°; C2-C4-O5-C6 -86°; C4-O5-C6-C7 176°; C6-C7-C8-C9 -1°; C10-C11-C12-F13 -178°", "energy_above_the_lowest_kcal_per_mol": 0.92}